Calculated bond strengths (gas phase, 298.15 K, ±2 kJ/mol)

CC(=O)OCC(=O)c1cccc(C=O)c1:

bond	radicals formed	bond dissociation enthalpy (kJ/mol)
C-H	CC(=O)OCC(=O)c1[c]c(C=O)ccc1 + hydrogen atom ([H])	476
C-H	CC(=O)OCC(=O)c1cc[c]c(C=O)c1 + hydrogen atom ([H])	475
C-H	CC(=O)OCC(=O)c1c[c]cc(C=O)c1 + hydrogen atom ([H])	474
C-H	CC(=O)OCC(=O)c1[c]ccc(C=O)c1 + hydrogen atom ([H])	469
C-O	acetyl radical (C[C]=O) + [O]CC(=O)c1cccc(C=O)c1	421
C-C	CC(=O)OCC(=O)c1c[c]ccc1 + formyl radical ([CH]=O)	413
C-H	[CH2]C(=O)OCC(=O)c1cccc(C=O)c1 + hydrogen atom ([H])	413
C-C	CC(=O)OC[C]=O + O=Cc1c[c]ccc1	411
C-C	methyl radical ([CH3]) + O=[C]OCC(=O)c1cccc(C=O)c1	403
C-H	CC(=O)OCC(=O)c1cccc([C]=O)c1 + hydrogen atom ([H])	382
C-H	CC(=O)O[CH]C(=O)c1cccc(C=O)c1 + hydrogen atom ([H])	378
C-C	[CH2]OC(C)=O + O=[C]c1cccc(C=O)c1	345
C-O	CC([O])=O + [CH2]C(=O)c1cccc(C=O)c1	339

CC(=O)OCC(=O)c1cccc(Cl)c1:

bond	radicals formed	bond dissociation enthalpy (kJ/mol)
C-H	CC(=O)OCC(=O)c1cc[c]c(Cl)c1 + hydrogen atom ([H])	480
C-H	CC(=O)OCC(=O)c1[c]c(Cl)ccc1 + hydrogen atom ([H])	474
C-H	CC(=O)OCC(=O)c1c[c]cc(Cl)c1 + hydrogen atom ([H])	473
C-H	CC(=O)OCC(=O)c1[c]ccc(Cl)c1 + hydrogen atom ([H])	470
C-O	acetyl radical (C[C]=O) + [O]CC(=O)c1cccc(Cl)c1	421
C-H	[CH2]C(=O)OCC(=O)c1cccc(Cl)c1 + hydrogen atom ([H])	414
C-C	CC(=O)OC[C]=O + Clc1c[c]ccc1	410
C-Cl	CC(=O)OCC(=O)c1c[c]ccc1 + chlorine atom ([Cl])	403
C-C	methyl radical ([CH3]) + O=[C]OCC(=O)c1cccc(Cl)c1	403
C-H	CC(=O)O[CH]C(=O)c1cccc(Cl)c1 + hydrogen atom ([H])	377
C-C	[CH2]OC(C)=O + O=[C]c1cccc(Cl)c1	343
C-O	CC([O])=O + [CH2]C(=O)c1cccc(Cl)c1	340

CC(=O)OCC(=O)c1cccc(F)c1:

bond	radicals formed	bond dissociation enthalpy (kJ/mol)
C-F	CC(=O)OCC(=O)c1c[c]ccc1 + fluorine atom ([F])	528
C-H	CC(=O)OCC(=O)c1cc[c]c(F)c1 + hydrogen atom ([H])	483
C-H	CC(=O)OCC(=O)c1[c]c(F)ccc1 + hydrogen atom ([H])	479
C-H	CC(=O)OCC(=O)c1c[c]cc(F)c1 + hydrogen atom ([H])	474
C-H	CC(=O)OCC(=O)c1[c]ccc(F)c1 + hydrogen atom ([H])	471
C-O	acetyl radical (C[C]=O) + [O]CC(=O)c1cccc(F)c1	421
C-H	[CH2]C(=O)OCC(=O)c1cccc(F)c1 + hydrogen atom ([H])	414
C-C	CC(=O)OC[C]=O + Fc1c[c]ccc1	411
C-C	methyl radical ([CH3]) + O=[C]OCC(=O)c1cccc(F)c1	403
C-H	CC(=O)O[CH]C(=O)c1cccc(F)c1 + hydrogen atom ([H])	378
C-C	[CH2]OC(C)=O + O=[C]c1cccc(F)c1	344
C-O	CC([O])=O + [CH2]C(=O)c1cccc(F)c1	340

CC(=O)OCC(=O)c1cccc(N)c1:

bond	radicals formed	bond dissociation enthalpy (kJ/mol)
C-H	CC(=O)OCC(=O)c1cc[c]c(N)c1 + hydrogen atom ([H])	474
C-H	CC(=O)OCC(=O)c1c[c]cc(N)c1 + hydrogen atom ([H])	472
C-H	CC(=O)OCC(=O)c1[c]c(N)ccc1 + hydrogen atom ([H])	472
C-H	CC(=O)OCC(=O)c1[c]ccc(N)c1 + hydrogen atom ([H])	471
C-N	CC(=O)OCC(=O)c1c[c]ccc1 + amino radical ([NH2])	439
C-O	acetyl radical (C[C]=O) + Nc1cccc(C(=O)C[O])c1	421
C-C	CC(=O)OC[C]=O + Nc1c[c]ccc1	414
C-H	[CH2]C(=O)OCC(=O)c1cccc(N)c1 + hydrogen atom ([H])	413
C-C	methyl radical ([CH3]) + Nc1cccc(C(=O)CO[C]=O)c1	401
N-H	CC(=O)OCC(=O)c1cccc([NH])c1 + hydrogen atom ([H])	385
C-H	CC(=O)O[CH]C(=O)c1cccc(N)c1 + hydrogen atom ([H])	379
C-C	[CH2]OC(C)=O + Nc1cccc([C]=O)c1	343
C-O	CC([O])=O + [CH2]C(=O)c1cccc(N)c1	341

CC(=O)Oc1cccc(C(=O)CC(=O)O)c1:

bond	radicals formed	bond dissociation enthalpy (kJ/mol)
C-H	CC(=O)Oc1[c]ccc(C(=O)CC(=O)O)c1 + hydrogen atom ([H])	477
C-H	CC(=O)Oc1c[c]cc(C(=O)CC(=O)O)c1 + hydrogen atom ([H])	474
C-H	CC(=O)Oc1cc[c]c(C(=O)CC(=O)O)c1 + hydrogen atom ([H])	472
C-H	CC(=O)Oc1[c]c(C(=O)CC(=O)O)ccc1 + hydrogen atom ([H])	469
O-H	CC(=O)Oc1cccc(C(=O)CC([O])=O)c1 + hydrogen atom ([H])	463
C-O	CC(=O)Oc1cccc(C(=O)C[C]=O)c1 + hydroxyl radical ([OH])	457
C-O	CC([O])=O + O=C(O)CC(=O)c1c[c]ccc1	419
C-C	CC(=O)Oc1c[c]ccc1 + O=[C]CC(=O)O	416
C-H	[CH2]C(=O)Oc1cccc(C(=O)CC(=O)O)c1 + hydrogen atom ([H])	413
C-C	methyl radical ([CH3]) + O=[C]Oc1cccc(C(=O)CC(=O)O)c1	396
C-H	CC(=O)Oc1cccc(C(=O)[CH]C(=O)O)c1 + hydrogen atom ([H])	382
C-C	[CH2]C(=O)c1cccc(OC(C)=O)c1 + O=[C]O	357
C-C	CC(=O)Oc1cccc([C]=O)c1 + [CH2]C(=O)O	330
C-O	acetyl radical (C[C]=O) + [O]c1cccc(C(=O)CC(=O)O)c1	325

CC(=O)Oc1cccc(C(=O)CC(C)(C)C)c1:

bond	radicals formed	bond dissociation enthalpy (kJ/mol)
C-H	CC(=O)Oc1[c]ccc(C(=O)CC(C)(C)C)c1 + hydrogen atom ([H])	476
C-H	CC(=O)Oc1c[c]cc(C(=O)CC(C)(C)C)c1 + hydrogen atom ([H])	472
C-H	CC(=O)Oc1cc[c]c(C(=O)CC(C)(C)C)c1 + hydrogen atom ([H])	469
C-H	CC(=O)Oc1[c]c(C(=O)CC(C)(C)C)ccc1 + hydrogen atom ([H])	465
C-H	[CH2]C(C)(C)CC(=O)c1cccc(OC(C)=O)c1 + hydrogen atom ([H])	428
C-O	CC([O])=O + CC(C)(C)CC(=O)c1c[c]ccc1	418
C-H	[CH2]C(=O)Oc1cccc(C(=O)CC(C)(C)C)c1 + hydrogen atom ([H])	412
C-C	CC(=O)Oc1c[c]ccc1 + CC(C)(C)C[C]=O	405
C-C	methyl radical ([CH3]) + CC(C)(C)CC(=O)c1cccc(O[C]=O)c1	391
C-H	CC(=O)Oc1cccc(C(=O)[CH]C(C)(C)C)c1 + hydrogen atom ([H])	385
C-C	C[C](C)CC(=O)c1cccc(OC(C)=O)c1 + methyl radical ([CH3])	360
C-C	CC(=O)Oc1cccc([C]=O)c1 + [CH2]C(C)(C)C	352
C-C	[CH2]C(=O)c1cccc(OC(C)=O)c1 + tert-butyl radical (C[C](C)C)	336
C-O	acetyl radical (C[C]=O) + CC(C)(C)CC(=O)c1cccc([O])c1	321